## Dissociation curves (calculated, isolated molecules, molecules kept rigid in the shapes that they have in contact, zero with the same shapes far apart, machine-learned potential, ±0.1 kcal/mol)

### C=C(C)/C=C/O and CN, H···N

distance (Å)	energy (kcal/mol)
1.42	-3.6
1.62	-9.2
1.82	-10.4
2.02	-9.8
2.22	-8.5
2.52	-6.5
2.82	-4.8
3.32	-2.9
3.82	-1.8
4.82	-0.8
5.82	-0.4
7.82	-0.1

### O=C(CO)C[SiH3] and C1CCOC1, C···O

distance (Å)	energy (kcal/mol)
2.44	-3.2
2.64	-6.3
2.84	-7.0
3.04	-6.6
3.24	-5.8
3.54	-4.5
3.84	-3.4
4.34	-2.1
4.84	-1.4
5.84	-0.7
6.84	-0.4
8.84	-0.1